Effects of one substituent, computed (isolated molecules, 298.15 K, ±0.5 kcal/mol):

Bond dissociation enthalpy:

substituent: molecule, product, bond dissociation enthalpy (kcal/mol)
acetamido: CC(=O)NC(NC(=O)c1ccccc1)C(C)(C)C, CC(=O)NC(NC(=O)c1c[c]ccc1)C(C)(C)C + [H], 112.4
aminomethyl: CC(C)(C)C(CN)NC(=O)c1ccccc1, CC(C)(C)C(CN)NC(=O)c1c[c]ccc1 + [H], 112.6
tert-butyl: CC(C)(C)C(NC(=O)c1ccccc1)C(C)(C)C, CC(C)(C)C(NC(=O)c1c[c]ccc1)C(C)(C)C + [H], 112.7
methyl: CC(NC(=O)c1ccccc1)C(C)(C)C, CC(NC(=O)c1c[c]ccc1)C(C)(C)C + [H], 112.7
dimethylamino: CN(C)C(NC(=O)c1ccccc1)C(C)(C)C, CN(C)C(NC(=O)c1c[c]ccc1)C(C)(C)C + [H], 112.7
cyclopropyl: CC(C)(C)C(NC(=O)c1ccccc1)C1CC1, CC(C)(C)C(NC(=O)c1c[c]ccc1)C1CC1 + [H], 112.7
amino: CC(C)(C)C(N)NC(=O)c1ccccc1, CC(C)(C)C(N)NC(=O)c1c[c]ccc1 + [H], 112.7
H: CC(C)(C)CNC(=O)c1ccccc1, CC(C)(C)CNC(=O)c1c[c]ccc1 + [H], 112.7
ethyl: CCC(NC(=O)c1ccccc1)C(C)(C)C, CCC(NC(=O)c1c[c]ccc1)C(C)(C)C + [H], 112.7
carboxy: CC(C)(C)C(NC(=O)c1ccccc1)C(=O)O, CC(C)(C)C(NC(=O)c1c[c]ccc1)C(=O)O + [H], 112.7
isopropyl: CC(C)C(NC(=O)c1ccccc1)C(C)(C)C, CC(C)C(NC(=O)c1c[c]ccc1)C(C)(C)C + [H], 112.7
vinyl: C=CC(NC(=O)c1ccccc1)C(C)(C)C, C=CC(NC(=O)c1c[c]ccc1)C(C)(C)C + [H], 112.7
methylthio: CSC(NC(=O)c1ccccc1)C(C)(C)C, CSC(NC(=O)c1c[c]ccc1)C(C)(C)C + [H], 112.8
methoxycarbonyl: COC(=O)C(NC(=O)c1ccccc1)C(C)(C)C, COC(=O)C(NC(=O)c1c[c]ccc1)C(C)(C)C + [H], 112.8
ethynyl: C#CC(NC(=O)c1ccccc1)C(C)(C)C, C#CC(NC(=O)c1c[c]ccc1)C(C)(C)C + [H], 112.8
mercapto: CC(C)(C)C(S)NC(=O)c1ccccc1, CC(C)(C)C(S)NC(=O)c1c[c]ccc1 + [H], 112.8
acetoxy: CC(=O)OC(NC(=O)c1ccccc1)C(C)(C)C, CC(=O)OC(NC(=O)c1c[c]ccc1)C(C)(C)C + [H], 112.8
hydroxy: CC(C)(C)C(O)NC(=O)c1ccccc1, CC(C)(C)C(O)NC(=O)c1c[c]ccc1 + [H], 112.8
acetyl: CC(=O)C(NC(=O)c1ccccc1)C(C)(C)C, CC(=O)C(NC(=O)c1c[c]ccc1)C(C)(C)C + [H], 112.9
methoxy: COC(NC(=O)c1ccccc1)C(C)(C)C, COC(NC(=O)c1c[c]ccc1)C(C)(C)C + [H], 112.9
formyl: CC(C)(C)C(C=O)NC(=O)c1ccccc1, CC(C)(C)C(C=O)NC(=O)c1c[c]ccc1 + [H], 112.9
trifluoromethyl: CC(C)(C)C(NC(=O)c1ccccc1)C(F)(F)F, CC(C)(C)C(NC(=O)c1c[c]ccc1)C(F)(F)F + [H], 112.9
fluoro: CC(C)(C)C(F)NC(=O)c1ccccc1, CC(C)(C)C(F)NC(=O)c1c[c]ccc1 + [H], 112.9
carbamoyl: CC(C)(C)C(NC(=O)c1ccccc1)C(N)=O, CC(C)(C)C(NC(=O)c1c[c]ccc1)C(N)=O + [H], 112.9
methylsulfonyl: CC(C)(C)C(NC(=O)c1ccccc1)S(C)(=O)=O, CC(C)(C)C(NC(=O)c1c[c]ccc1)S(C)(=O)=O + [H], 112.9
cyano: CC(C)(C)C(C#N)NC(=O)c1ccccc1, CC(C)(C)C(C#N)NC(=O)c1c[c]ccc1 + [H], 113.0
chloro: CC(C)(C)C(Cl)NC(=O)c1ccccc1, CC(C)(C)C(Cl)NC(=O)c1c[c]ccc1 + [H], 113.0
hydroxymethyl: CC(C)(C)C(CO)NC(=O)c1ccccc1, CC(C)(C)C(CO)NC(=O)c1c[c]ccc1 + [H], 113.0
bromo: CC(C)(C)C(Br)NC(=O)c1ccccc1, CC(C)(C)C(Br)NC(=O)c1c[c]ccc1 + [H], 113.0
nitro: CC(C)(C)C(NC(=O)c1ccccc1)[N+](=O)[O-], CC(C)(C)C(NC(=O)c1c[c]ccc1)[N+](=O)[O-] + [H], 113.0

methylthio: CSc1ccc(C(C)=O)[nH]1, CSc1c[c]c(C(C)=O)[nH]1 + [H], 118.9
aminomethyl: CC(=O)c1ccc(CN)[nH]1, CC(=O)c1[c]cc(CN)[nH]1 + [H], 118.9
benzyl: CC(=O)c1ccc(Cc2ccccc2)[nH]1, CC(=O)c1[c]cc(Cc2ccccc2)[nH]1 + [H], 119.0
amino: CC(=O)c1ccc(N)[nH]1, CC(=O)c1[c]cc(N)[nH]1 + [H], 119.0
cyclopropyl: CC(=O)c1ccc(C2CC2)[nH]1, CC(=O)c1[c]cc(C2CC2)[nH]1 + [H], 119.0
methoxy: COc1ccc(C(C)=O)[nH]1, COc1c[c]c(C(C)=O)[nH]1 + [H], 119.0
isopropyl: CC(=O)c1ccc(C(C)C)[nH]1, CC(=O)c1[c]cc(C(C)C)[nH]1 + [H], 119.0
tert-butyl: CC(=O)c1ccc(C(C)(C)C)[nH]1, CC(=O)c1[c]cc(C(C)(C)C)[nH]1 + [H], 119.0
mercapto: CC(=O)c1ccc(S)[nH]1, CC(=O)c1[c]cc(S)[nH]1 + [H], 119.0
ethyl: CCc1ccc(C(C)=O)[nH]1, CCc1c[c]c(C(C)=O)[nH]1 + [H], 119.1
methyl: CC(=O)c1ccc(C)[nH]1, CC(=O)c1[c]cc(C)[nH]1 + [H], 119.1
hydroxymethyl: CC(=O)c1ccc(CO)[nH]1, CC(=O)c1[c]cc(CO)[nH]1 + [H], 119.2
phenyl: CC(=O)c1ccc(-c2ccccc2)[nH]1, CC(=O)c1[c]cc(-c2ccccc2)[nH]1 + [H], 119.2
bromo: CC(=O)c1ccc(Br)[nH]1, CC(=O)c1[c]cc(Br)[nH]1 + [H], 119.2
H: CC(=O)c1ccc[nH]1, CC(=O)c1[c]cc[nH]1 + [H], 119.2
acetyl: CC(=O)c1ccc(C(C)=O)[nH]1, CC(=O)c1[c]cc(C(C)=O)[nH]1 + [H], 119.3
chloro: CC(=O)c1ccc(Cl)[nH]1, CC(=O)c1[c]cc(Cl)[nH]1 + [H], 119.3
fluoro: CC(=O)c1ccc(F)[nH]1, CC(=O)c1[c]cc(F)[nH]1 + [H], 119.3
vinyl: C=Cc1ccc(C(C)=O)[nH]1, C=Cc1c[c]c(C(C)=O)[nH]1 + [H], 119.3
acetamido: CC(=O)Nc1ccc(C(C)=O)[nH]1, CC(=O)Nc1c[c]c(C(C)=O)[nH]1 + [H], 119.3
acetoxy: CC(=O)Oc1ccc(C(C)=O)[nH]1, CC(=O)Oc1c[c]c(C(C)=O)[nH]1 + [H], 119.4
methoxycarbonyl: COC(=O)c1ccc(C(C)=O)[nH]1, COC(=O)c1c[c]c(C(C)=O)[nH]1 + [H], 119.4
ethynyl: C#Cc1ccc(C(C)=O)[nH]1, C#Cc1c[c]c(C(C)=O)[nH]1 + [H], 119.5
formyl: CC(=O)c1ccc(C=O)[nH]1, CC(=O)c1[c]cc(C=O)[nH]1 + [H], 119.5
carboxy: CC(=O)c1ccc(C(=O)O)[nH]1, CC(=O)c1[c]cc(C(=O)O)[nH]1 + [H], 119.5
methylsulfonyl: CC(=O)c1ccc(S(C)(=O)=O)[nH]1, CC(=O)c1[c]cc(S(C)(=O)=O)[nH]1 + [H], 119.5
trifluoromethyl: CC(=O)c1ccc(C(F)(F)F)[nH]1, CC(=O)c1[c]cc(C(F)(F)F)[nH]1 + [H], 119.8
nitro: CC(=O)c1ccc([N+](=O)[O-])[nH]1, CC(=O)c1[c]cc([N+](=O)[O-])[nH]1 + [H], 119.9
cyano: CC(=O)c1ccc(C#N)[nH]1, CC(=O)c1[c]cc(C#N)[nH]1 + [H], 120.0

Deprotonation enthalpy:

substituent: molecule, product, deprotonation enthalpy (kcal/mol)
nitro: CC(=O)NCSC[N+](=O)[O-], CC(=O)NCS[CH-][N+](=O)[O-], 334.5
formyl: CC(=O)NCSCC=O, CC(=O)NCS[CH-]C=O, 337.0
acetyl: CC(=O)CSCNC(C)=O, CC(=O)[CH-]SCNC(C)=O, 340.4
carboxy: CC(=O)NCSCC(=O)O, CC(=O)NCS[CH-]C(=O)O, 342.0
methylsulfonyl: CC(=O)NCSCS(C)(=O)=O, CC(=O)NCS[CH-]S(C)(=O)=O, 343.8
methoxycarbonyl: COC(=O)CSCNC(C)=O, COC(=O)[CH-]SCNC(C)=O, 345.2
cyano: CC(=O)NCSCC#N, CC(=O)NCS[CH-]C#N, 349.0
carbamoyl: CC(=O)NCSCC(N)=O, CC(=O)NCS[CH-]C(N)=O, 349.1